Calculated vibrations of CC(=O)Oc1csc(C(=O)O)n1, C6H5NO4S (isolated molecules, harmonic)

Vibrational wavenumbers, cm⁻¹: 30, 60, 84, 100, 116, 174, 198, 300, 303, 343, 402, 501, 514, 562, 592, 659, 681, 690, 727, 764, 777, 792, 903, 924, 1004, 1054, 1072, 1112, 1163, 1255, 1276, 1367, 1408, 1413, 1479, 1481, 1487, 1549, 1823, 1836, 3069, 3145, 3188, 3309, 3689
Zero-point energy: 70.6 kcal/mol
Entropy at 298.15 K (vibrations below 60 cm^-1 counted as 60): 446.4 J/(mol K)
Rotational constants (GHz): 2.092, 0.436, 0.362